# Conformers of COc1nnc(OC(=O)c2ccc[nH]2)[nH]1 (computed, gas phase, atoms numbered as in the SMILES, hydrogens last, from a machine-learned potential, ±0.4 kJ/mol)

conformer	shape	relative energy (kJ/mol)
1	C1-O2-C3-N4 0°; N5-C6-O7-C8 -179°; C6-O7-C8-O9 0°; O7-C8-C10-C11 0°; hydrogen bond N15-H···O9 2.07 Å	0.00
2	C1-O2-C3-N4 0°; N5-C6-O7-C8 179°; C6-O7-C8-O9 0°; O7-C8-C10-C11 -180°; hydrogen bond N15-H···O9 2.07 Å	0.78